## Bonds broken and formed, calculated (isolated molecules, 298.15 K, bond dissociation enthalpies in kJ/mol, ±1.9 kJ/mol)

C=CCPCS + methane, C → methanethiol, CS + C=CCPC
Broken: S-C in C=CCPCS 298, C-H in methane, C 438
Formed: S-C in methanethiol, CS 311, C-H in C=CCPC 410
ΔH = 736 - 721 = 15 kJ/mol

C=CCPc1ccncc1 + chlorine, ClCl → Clc1ccncc1 + C=CCPCl
Broken: C-P in C=CCPc1ccncc1 354, Cl-Cl in chlorine, ClCl 242
Formed: C-Cl in Clc1ccncc1 402, P-Cl in C=CCPCl 345
ΔH = 596 - 747 = -151 kJ/mol

C=CPC + chloromethane, CCl → methane, C + C=CPCCl
Broken: H-C in C=CPC 409, C-Cl in chloromethane, CCl 350
Formed: H-C in methane, C 438, C-Cl in C=CPCCl 331
ΔH = 759 - 769 = -10 kJ/mol

C=CPCC(N)=O + ammonia, N → urea, NC(N)=O + C=CPC
Broken: C-C in C=CPCC(N)=O 349, N-H in ammonia, N 449
Formed: C-N in urea, NC(N)=O 406, C-H in C=CPC 409
ΔH = 798 - 815 = -17 kJ/mol